Conformers of CCC(=O)SCC=O (calculated, gas phase, atoms numbered as in the SMILES, hydrogens last, ±0.1 kcal/mol)

conformer,shape,energy above the lowest (kcal/mol)
1,C1-C2-C3-O4 7°; C2-C3-S5-C6 -179°; C3-S5-C6-C7 -86°; S5-C6-C7-O8 -125°,0.00
2,C1-C2-C3-O4 37°; C2-C3-S5-C6 -177°; C3-S5-C6-C7 -85°; S5-C6-C7-O8 -126°,0.02
3,C1-C2-C3-O4 67°; C2-C3-S5-C6 177°; C3-S5-C6-C7 89°; S5-C6-C7-O8 125°,0.17
4,C1-C2-C3-O4 0°; C2-C3-S5-C6 -178°; C3-S5-C6-C7 -61°; S5-C6-C7-O8 166°,0.52
5,C1-C2-C3-O4 0°; C2-C3-S5-C6 180°; C3-S5-C6-C7 180°; S5-C6-C7-O8 0°,1.71